# Heats of reaction, calculated (gas phase, 298.15 K, ±1 kcal/mol)

| reaction | type | heat of reaction (kcal/mol) | ΔG (kcal/mol) |
| --- | --- | --- | --- |
| Nc1ccc(NC(=O)NOc2ccccc2)cc1 + O[N+](=O)[O-] (nitric acid) ⇌ Nc1ccc(NC(=O)NOc2ccccc2)cc1[N+](=O)[O-] + O (water) | nitration of the aromatic ring with nitric acid | -32.2 | -30.1 |
| Nc1ccc(NC(=O)NOc2ccccc2)cc1 + ClCl (chlorine) ⇌ Nc1ccc(NC(=O)NOc2cccc(Cl)c2)cc1 + Cl (hydrogen chloride) | chlorination of the aromatic ring | -29.0 | -28.2 |
| Nc1ccc(NC(=O)NOc2ccccc2)cc1 + O (water) ⇌ NOc1ccccc1 + Nc1ccc(NC(=O)O)cc1 | hydrolysis of the C(=O)-N bond | 1.8 | -1.1 |
| Nc1ccc(NC(=O)NOc2ccccc2)cc1 + ClCl (chlorine) ⇌ Nc1ccc(NC(=O)NOc2ccccc2)c(Cl)c1 + Cl (hydrogen chloride) | chlorination of the aromatic ring | -30.4 | -29.4 |